A molecule relaxed and distorted, computed positions (bohr). Atoms in the order of the SMILES, hydrogens last

CO/C=C\C(=O)OCC1CC1:

0.0608 hartree higher:
| atom | x (bohr) | y (bohr) | z (bohr) |
| --- | --- | --- | --- |
| C1 | -8.134 | 2.234 | 4.000 |
| O2 | -5.850 | 1.447 | 3.054 |
| C3 | -5.116 | 2.271 | 0.727 |
| C4 | -3.155 | 1.441 | -0.436 |
| C5 | -1.230 | -0.225 | 0.487 |
| O6 | -1.191 | -1.394 | 2.355 |
| O7 | 0.751 | -0.419 | -1.381 |
| C8 | 2.593 | -2.126 | -0.804 |
| C9 | 4.801 | -1.896 | -2.470 |
| C10 | 7.286 | -2.630 | -1.840 |
| C11 | 6.633 | 0.089 | -2.454 |
| H12 | -8.436 | 1.346 | 6.007 |
| H13 | -9.557 | 1.708 | 2.860 |
| H14 | -8.052 | 4.404 | 4.344 |
| H15 | -6.564 | 3.536 | -0.066 |
| H16 | -2.842 | 2.373 | -2.366 |
| H17 | 3.381 | -1.635 | 1.277 |
| H18 | 1.843 | -3.918 | -0.407 |
| H19 | 4.040 | -2.512 | -4.329 |
| H20 | 7.528 | -3.069 | 0.147 |
| H21 | 8.439 | -3.675 | -3.147 |
| H22 | 6.477 | 1.435 | -0.828 |
| H23 | 7.201 | 1.005 | -4.278 |

Relaxed:
| atom | x (bohr) | y (bohr) | z (bohr) |
| --- | --- | --- | --- |
| C1 | -8.145 | 2.314 | 4.074 |
| O2 | -5.850 | 1.334 | 3.077 |
| C3 | -5.271 | 2.185 | 0.770 |
| C4 | -3.198 | 1.526 | -0.528 |
| C5 | -1.253 | -0.225 | 0.385 |
| O6 | -1.261 | -1.374 | 2.355 |
| O7 | 0.634 | -0.400 | -1.328 |
| C8 | 2.626 | -2.109 | -0.637 |
| C9 | 4.626 | -1.957 | -2.614 |
| C10 | 7.292 | -2.558 | -1.850 |
| C11 | 6.549 | 0.117 | -2.444 |
| H12 | -8.383 | 1.460 | 5.920 |
| H13 | -9.740 | 1.810 | 2.869 |
| H14 | -8.040 | 4.361 | 4.269 |
| H15 | -6.609 | 3.504 | -0.056 |
| H16 | -2.933 | 2.352 | -2.370 |
| H17 | 3.368 | -1.571 | 1.210 |
| H18 | 1.839 | -4.006 | -0.469 |
| H19 | 4.049 | -2.532 | -4.488 |
| H20 | 7.626 | -3.041 | 0.104 |
| H21 | 8.466 | -3.551 | -3.189 |
| H22 | 6.371 | 1.419 | -0.883 |
| H23 | 7.232 | 0.941 | -4.180 |